Bond dissociation enthalpies, calculated (gas phase, 298.15 K, some bonds left out, ±0.4 kcal/mol):

C=CC=NNC(C)=O

bond: radicals formed, bond dissociation enthalpy (kcal/mol)
N-N: C=CC=[N] + CC([NH])=O, 72.1
C-N: C=CC=N[NH] + C[C]=O, 80.2
C-C: C=CC=NN[C]=O + [CH3], 89.3
N-H: C=CC=N[N]C(C)=O + [H], 95.5
C-H: [CH2]C(=O)NN=CC=C + [H], 98.3
C-H: C=[C]C=NNC(C)=O + [H], 99.4
C-H: C=C[C]=NNC(C)=O + [H], 103.6
C-C: [CH]=C + [CH]=NNC(C)=O, 110.1
C-H: [CH]=CC=NNC(C)=O + [H], 112.0

NCCC(Cl)C(F)F

C-C: [CH2]N + [CH2]C(Cl)C(F)F, 84.1
C-Cl: NCC[CH]C(F)F + [Cl], 84.4
C-N: [NH2] + [CH2]CC(Cl)C(F)F, 87.1
C-C: [CH2]CN + FC(F)[CH]Cl, 91.4
C-C: NCC[CH]Cl + F[CH]F, 91.9
C-H: N[CH]CC(Cl)C(F)F + [H], 92.3
C-H: NCC[C](Cl)C(F)F + [H], 97.5
N-H: [NH]CCC(Cl)C(F)F + [H], 99.8
C-H: NC[CH]C(Cl)C(F)F + [H], 100.5
C-H: NCCC(Cl)[C](F)F + [H], 102.5
C-F: NCCC(Cl)[CH]F + [F], 120.6

NC=CCCl

C-Cl: [CH2]C=CN + [Cl], 68.3
C-H: NC=C[CH]Cl + [H], 83.3
N-H: [NH]C=CCCl + [H], 88.7
C-C: [CH]=CN + [CH2]Cl, 101.9
C-N: [NH2] + [CH]=CCCl, 104.2
C-H: N[C]=CCCl + [H], 107.8
C-H: NC=[C]CCl + [H], 112.1

C=CN1C=CCC1

C-H: C=CN1C=C[CH]C1 + [H], 79.7
C-N: [CH]=C + C1=C[N]CC1, 82.7
C-H: C=CN1[CH]CC=C1 + [H], 89.0
C-H: C=[C]N1C=CCC1 + [H], 107.2
C-H: [CH]=CN1C=CCC1 + [H], 113.2
C-H: C=CN1C=[C]CC1 + [H], 117.7

FCC1C=CCC1

C-C: [CH2]F + [CH]1C=CCC1, 76.4
C-H: FC[C]1C=CCC1 + [H], 83.6
C-H: FCC1C=C[CH]C1 + [H], 84.3
C-H: FCC1[CH]CC=C1 + [H], 97.2
C-H: F[CH]C1C=CCC1 + [H], 99.8
C-F: [F] + [CH2]C1C=CCC1, 113.5
C-H: FCC1C=[C]CC1 + [H], 113.8
C-H: FCC1[C]=CCC1 + [H], 114.1

Cc1ccc(N)nc1

C-H: [CH2]c1ccc(N)nc1 + [H], 89.0
N-H: Cc1ccc([NH])nc1 + [H], 93.7
C-N: Cc1cc[c]nc1 + [NH2], 104.5
C-C: [CH3] + Nc1cc[c]cn1, 104.6
C-H: Cc1[c]nc(N)cc1 + [H], 107.3
C-H: Cc1[c]cc(N)nc1 + [H], 111.8
C-H: Cc1c[c]c(N)nc1 + [H], 112.6